# Computed geometry and vibrations (isolated molecules, Å, at the energy minimum)

## CCN(C)C(=O)CCc1ccccc1, C12H17NO

31
CCN(C)C(=O)CCc1ccccc1 C12H17NO
C 1.0001 -1.9399 -0.3146
C 0.2104 -2.1921 0.9611
N -1.0763 -1.5112 0.9771
C -2.1804 -2.2376 0.3782
C -1.2974 -0.2519 1.4359
O -2.4084 0.2654 1.4031
C -0.1340 0.5447 2.0031
C -0.0783 1.9283 1.3431
C 0.3391 1.8228 -0.0986
C -0.6001 1.5551 -1.0965
C -0.1989 1.3760 -2.4162
C 1.1465 1.4647 -2.7589
C 2.0890 1.7407 -1.7743
C 1.6847 1.9170 -0.4550
H 1.2559 -0.8855 -0.4130
H 0.4177 -2.2238 -1.1904
H 1.9199 -2.5244 -0.3140
H 0.0001 -3.2573 1.0667
H 0.7881 -1.9089 1.8371
H -3.0232 -1.5644 0.2729
H -1.8875 -2.6159 -0.6014
H -2.4690 -3.0817 1.0066
H 0.8269 0.0515 1.8821
H -0.3255 0.6565 3.0718
H 0.6331 2.5506 1.8867
H -1.0627 2.3859 1.4238
H -1.6461 1.4805 -0.8285
H -0.9381 1.1711 -3.1782
H 1.4568 1.3291 -3.7854
H 3.1355 1.8220 -2.0331
H 2.4219 2.1331 0.3088

Vibrational wavenumbers, cm⁻¹: 36, 41, 56, 73, 99, 109, 141, 175, 207, 226, 304, 335, 386, 406, 412, 422, 468, 501, 565, 583, 628, 658, 715, 749, 769, 782, 796, 866, 917, 934, 959, 980, 992, 1002, 1008, 1019, 1048, 1052, 1095, 1101, 1114, 1156, 1161, 1173, 1200, 1202, 1224, 1239, 1286, 1315, 1333, 1358, 1364, 1372, 1391, 1420, 1434, 1470, 1485, 1488, 1495, 1500, 1503, 1513, 1523, 1533, 1538, 1630, 1653, 1702, 3031, 3040, 3054, 3056, 3062, 3092, 3106, 3115, 3121, 3128, 3137, 3164, 3175, 3177, 3186, 3194, 3205
Zero-point energy: 708 kJ/mol
Entropy at 298.15 K (vibrations below 60 cm^-1 counted as 60): 499.1 J/(mol K)
Rotational constants (GHz): 1.017, 0.519, 0.464

## CCN(C)C(=O)CF, C5H10FNO

18
CCN(C)C(=O)CF C5H10FNO
C -0.3034 1.9391 -1.2230
C 0.5773 1.3724 -0.1219
N 0.2950 -0.0316 0.1428
C 0.9769 -1.0089 -0.6840
C -0.6480 -0.3212 1.0648
O -1.3236 0.5347 1.6207
C -0.8869 -1.7790 1.4194
F 0.2928 -2.4905 1.5734
H -1.3474 1.8845 -0.9225
H -0.0515 2.9817 -1.4118
H -0.1776 1.3875 -2.1545
H 0.4132 1.9185 0.8034
H 1.6327 1.4478 -0.3862
H 1.9825 -1.2116 -0.3161
H 0.4289 -1.9435 -0.7185
H 1.0450 -0.6188 -1.6985
H -1.4829 -2.2713 0.6497
H -1.4229 -1.7899 2.3628

Vibrational wavenumbers, cm⁻¹: 75, 81, 111, 134, 170, 220, 246, 313, 399, 445, 484, 571, 698, 731, 796, 936, 1023, 1049, 1079, 1104, 1118, 1153, 1214, 1268, 1280, 1353, 1392, 1398, 1417, 1464, 1482, 1493, 1501, 1504, 1510, 1513, 1547, 1720, 3042, 3044, 3057, 3064, 3107, 3112, 3130, 3140, 3156, 3167
Zero-point energy: 401 kJ/mol
Entropy at 298.15 K (vibrations below 60 cm^-1 counted as 60): 396.8 J/(mol K)
Rotational constants (GHz): 3.398, 1.432, 1.106

## CCN(C)C(=O)CN(C)C, C7H16N2O

26
CCN(C)C(=O)CN(C)C C7H16N2O
C 0.5024 -1.7485 -1.5156
C -0.3507 -0.4987 -1.6626
N 0.3812 0.7187 -1.3543
C 1.4340 1.0953 -2.2786
C 0.2281 1.4596 -0.2258
O 0.9239 2.4391 0.0108
C -0.8588 1.0451 0.7564
N -0.5849 -0.2415 1.3799
C 0.6307 -0.1751 2.1762
C -1.7086 -0.6315 2.2126
H 0.8333 -1.8490 -0.4838
H -0.0764 -2.6321 -1.7825
H 1.3749 -1.7109 -2.1663
H -1.2104 -0.5711 -1.0064
H -0.7175 -0.4135 -2.6888
H 1.6518 2.1498 -2.1508
H 1.0961 0.9040 -3.2964
H 2.3492 0.5283 -2.1009
H -1.8228 0.9855 0.2476
H -0.9143 1.8559 1.4942
H 0.8309 -1.1551 2.6066
H 1.4745 0.1101 1.5505
H 0.5504 0.5581 2.9921
H -2.6052 -0.7253 1.6008
H -1.5026 -1.5959 2.6739
H -1.9091 0.0987 3.0114

Vibrational wavenumbers, cm⁻¹: 43, 61, 76, 86, 102, 162, 207, 234, 256, 266, 326, 343, 386, 408, 427, 435, 486, 604, 691, 776, 789, 885, 956, 999, 1038, 1069, 1072, 1096, 1120, 1123, 1153, 1161, 1204, 1215, 1300, 1305, 1308, 1326, 1385, 1391, 1413, 1439, 1446, 1471, 1478, 1491, 1491, 1497, 1499, 1504, 1506, 1511, 1515, 1519, 1540, 1711, 2948, 2958, 2986, 3030, 3034, 3044, 3069, 3073, 3081, 3098, 3118, 3120, 3128, 3133, 3161, 3167
Zero-point energy: 613 kJ/mol
Entropy at 298.15 K (vibrations below 60 cm^-1 counted as 60): 459.3 J/(mol K)
Rotational constants (GHz): 1.745, 1.010, 0.777

## CCN(C)C(=O)CNC(C)=O, C7H14N2O2

25
CCN(C)C(=O)CNC(C)=O C7H14N2O2
C -2.6707 -1.2549 1.8796
C -1.3787 -1.9765 1.5311
N -0.7463 -1.4375 0.3343
C -1.2588 -1.8767 -0.9485
C 0.0738 -0.3710 0.4764
O 0.3748 0.0879 1.5721
C 0.6319 0.2429 -0.7971
N 1.4721 1.3447 -0.4302
C 2.0705 2.1013 -1.3770
C 2.9153 3.2426 -0.8707
O 1.9329 1.8682 -2.5684
H -2.4685 -0.2026 2.0699
H -3.1152 -1.6867 2.7750
H -3.3978 -1.3323 1.0717
H -1.5628 -3.0356 1.3511
H -0.6662 -1.8846 2.3458
H -2.1917 -1.3741 -1.2125
H -0.5346 -1.7001 -1.7368
H -1.4466 -2.9474 -0.9006
H 1.1961 -0.5012 -1.3639
H -0.1795 0.5780 -1.4472
H 1.5603 1.5254 0.5566
H 2.5407 4.1673 -1.3029
H 3.9347 3.1005 -1.2215
H 2.9143 3.3225 0.2137

Vibrational wavenumbers, cm⁻¹: 25, 40, 52, 60, 94, 106, 111, 163, 212, 223, 269, 277, 373, 416, 450, 511, 526, 594, 608, 651, 655, 791, 795, 919, 994, 1012, 1016, 1035, 1063, 1103, 1115, 1148, 1167, 1205, 1258, 1266, 1279, 1336, 1377, 1395, 1408, 1417, 1461, 1482, 1482, 1489, 1492, 1502, 1505, 1511, 1515, 1541, 1552, 1714, 1736, 3030, 3035, 3043, 3060, 3063, 3067, 3106, 3115, 3130, 3142, 3146, 3148, 3159, 3613
Zero-point energy: 564 kJ/mol
Entropy at 298.15 K (vibrations below 60 cm^-1 counted as 60): 488.2 J/(mol K)
Rotational constants (GHz): 2.635, 0.479, 0.427

## CCN(C)C(=O)COC(C)=O, C7H13NO3

24
CCN(C)C(=O)COC(C)=O C7H13NO3
C -2.0027 -0.1743 -1.6989
C -1.9818 -0.9277 -0.3761
N -0.6626 -1.4346 -0.0317
C -0.2526 -2.6755 -0.6609
C 0.2820 -0.6820 0.5889
O 1.4415 -1.0294 0.7198
C -0.1977 0.6410 1.1924
O 0.9184 1.4076 1.6041
C 1.6376 1.9084 0.5759
C 2.9110 2.5227 1.0617
O 1.2723 1.8456 -0.5694
H -1.6856 -0.8204 -2.5158
H -3.0092 0.1794 -1.9191
H -1.3289 0.6812 -1.6678
H -2.3501 -0.2975 0.4312
H -2.6514 -1.7871 -0.4214
H -0.1433 -2.5571 -1.7403
H 0.7033 -2.9730 -0.2451
H -0.9987 -3.4442 -0.4636
H -0.7975 1.2091 0.4863
H -0.7748 0.4460 2.0940
H 3.3550 3.1144 0.2695
H 2.7281 3.1307 1.9436
H 3.5874 1.7169 1.3425

Vibrational wavenumbers, cm⁻¹: 28, 50, 69, 76, 99, 113, 136, 176, 217, 262, 314, 333, 383, 423, 444, 496, 567, 598, 624, 681, 799, 818, 865, 943, 996, 1018, 1050, 1071, 1098, 1115, 1124, 1157, 1178, 1272, 1294, 1312, 1323, 1388, 1394, 1411, 1423, 1442, 1473, 1481, 1482, 1488, 1500, 1508, 1510, 1523, 1538, 1742, 1804, 3033, 3043, 3060, 3067, 3083, 3098, 3104, 3124, 3130, 3144, 3145, 3173, 3182
Zero-point energy: 532 kJ/mol
Entropy at 298.15 K (vibrations below 60 cm^-1 counted as 60): 474.5 J/(mol K)
Rotational constants (GHz): 1.996, 0.673, 0.601

## CCN(C)C(=O)CSC, C6H13NOS

22
CCN(C)C(=O)CSC C6H13NOS
C -0.8963 0.4878 2.2220
C -1.7540 -0.0932 1.1085
N -0.9548 -0.6197 0.0092
C -0.4035 -1.9467 0.1958
C -0.5172 0.2712 -0.9200
O -0.8677 1.4455 -0.9078
C 0.4518 -0.2025 -1.9823
S 2.1416 -0.2913 -1.3387
C 2.3992 1.4533 -0.9687
H -1.5234 0.8410 3.0395
H -0.3194 1.3295 1.8432
H -0.2080 -0.2567 2.6215
H -2.3697 -0.9120 1.4813
H -2.4074 0.6738 0.7024
H -1.1970 -2.6102 0.5372
H -0.0099 -2.3419 -0.7334
H 0.4026 -1.9510 0.9314
H 0.4101 0.5185 -2.7947
H 0.2184 -1.1899 -2.3734
H 1.6618 1.8146 -0.2565
H 2.3482 2.0475 -1.8780
H 3.3947 1.5327 -0.5387

Vibrational wavenumbers, cm⁻¹: 43, 57, 73, 94, 114, 161, 177, 187, 225, 282, 346, 406, 432, 488, 582, 671, 726, 743, 794, 805, 896, 927, 984, 1014, 1038, 1100, 1113, 1139, 1152, 1227, 1252, 1275, 1350, 1364, 1392, 1414, 1445, 1466, 1473, 1483, 1488, 1489, 1502, 1504, 1511, 1536, 1703, 3035, 3043, 3049, 3062, 3083, 3099, 3114, 3128, 3141, 3141, 3145, 3151, 3170
Zero-point energy: 496 kJ/mol
Entropy at 298.15 K (vibrations below 60 cm^-1 counted as 60): 449.7 J/(mol K)
Rotational constants (GHz): 2.027, 0.906, 0.844